## Electron affinities of radicals (calculated, gas phase, 298.15 K, machine-learned potential, ±2 kJ/mol)

radical	anion	electron affinity (kJ/mol)
CC(C)(C)C1CN([S])CCO1	CC(C)(C)C1CN([S-])CCO1	144
CC(=O)[C]1CN(C(=O)O)CCO1	CC(=O)[C-]1CN(C(=O)O)CCO1	167
CC(=O)N[C]1CCOC1=O	CC(=O)N[C-]1CCOC1=O	172
CN(C)c1cccc2ccc([NH])cc12	CN(C)c1cccc2ccc([NH-])cc12	175
C=C[CH]C(=O)OCN(C)C	C=C[CH-]C(=O)OCN(C)C	176
[CH2]C(=O)NC1CCOC1=O	[CH2-]C(=O)NC1CCOC1=O	180
C[C](CCC(C)(C)C)C(=O)N=[N+]=[N-]	C[C-](CCC(C)(C)C)C(=O)N=[N+]=[N-]	192
[CH2]C(=O)Nc1ccc(Br)cc1	[CH2-]C(=O)Nc1ccc(Br)cc1	205
[CH2]C(=O)C1CN(C(=O)O)CCO1	[CH2-]C(=O)C1CN(C(=O)O)CCO1	211
O=C(O)[C]1CC([N+](=O)[O-])C(=O)O1	O=C(O)[C-]1CC([N+](=O)[O-])C(=O)O1	239
[CH2]C(=O)Oc1cccc(C(N)=O)n1	[CH2-]C(=O)Oc1cccc(C(N)=O)n1	247
CC(=O)[N]c1ccc(Br)cc1	CC(=O)[N-]c1ccc(Br)cc1	280
CC(=O)[N]C1CCOC1=O	CC(=O)[N-]C1CCOC1=O	302
CC(=O)Oc1cccc(C([NH])=O)n1	CC(=O)Oc1cccc(C([NH-])=O)n1	312
N#Cc1c(Cl)cccc1C=NC(N)n1nnc(OCB([O])O)n1	N#Cc1c(Cl)cccc1C=NC(N)n1nnc(OCB([O-])O)n1	331
[NH]c1nnc(S(=O)(=O)Nc2nnnn2C(F)(F)S(N)(=O)=O)[nH]1	[NH-]c1nnc(S(=O)(=O)Nc2nnnn2C(F)(F)S(N)(=O)=O)[nH]1	337
CC(=O)C1CN(C([O])=O)CCO1	CC(=O)C1CN(C(=O)[O-])CCO1	354
NC1=NN=C(S(=O)(=O)Nc2nnnn2C(F)(F)S(N)(=O)=O)[N]1	Nc1nnc(S(=O)(=O)Nc2nnnn2C(F)(F)S(N)(=O)=O)[n-]1	420
[O]C(=O)C1CC([N+](=O)[O-])C(=O)O1	O=C([O-])C1CC([N+](=O)[O-])C(=O)O1	447
Nc1nnc(S(=O)(=O)[N]c2nnnn2C(F)(F)S(N)(=O)=O)[nH]1	Nc1nnc(S(=O)(=O)[N-]c2nnnn2C(F)(F)S(N)(=O)=O)[nH]1	485
[NH]S(=O)(=O)C(F)(F)n1nnnc1NS(=O)(=O)c1nnc(N)[nH]1	[NH-]S(=O)(=O)C(F)(F)n1nnnc1NS(=O)(=O)c1nnc(N)[nH]1	511